Calculated bond dissociation enthalpies of O=C(C=CC[N+](=O)[O-])CCO (isolated molecules, 298.15 K, from a machine-learned potential, ±0.5 kcal/mol):

bond	radicals formed	bond dissociation enthalpy (kcal/mol)
C-C	O=[C]CCO + [CH]=CC[N+](=O)[O-]	96.8
C-C	[CH]=CC(=O)CCO + [CH2][N+](=O)[O-]	99.8
C-C	O=[C]C=CC[N+](=O)[O-] + [CH2]CO	87.1
C-C	[CH2]C(=O)C=CC[N+](=O)[O-] + [CH2]O	82.5
C-O	[CH2]CC(=O)C=CC[N+](=O)[O-] + [OH]	95.7
C-H	O=C([C]=CC[N+](=O)[O-])CCO + [H]	110.0
C-H	O=C(C=[C]C[N+](=O)[O-])CCO + [H]	110.0
C-H	O=C(C=C[CH][N+](=O)[O-])CCO + [H]	83.1
C-H	O=C([CH]CO)C=CC[N+](=O)[O-] + [H]	93.2
C-H	O=C(C=CC[N+](=O)[O-])C[CH]O + [H]	95.1
O-H	[O]CCC(=O)C=CC[N+](=O)[O-] + [H]	107.8
C-N	[CH2]C=CC(=O)CCO + O=[N+][O-]	41.4